Tautomers, computed (isolated molecules, 298.15 K, machine-learned potential, ±0.03 eV):

| tautomer A | tautomer B | ΔH (A to B) (eV) | ΔG (A to B) (eV) |
| --- | --- | --- | --- |
| C=C(O)Oc1cc2ccc(S(C)(=O)=O)cc2o1 | CC(=O)Oc1cc2ccc(S(C)(=O)=O)cc2o1 | -1.131 | -1.145 |
| C=C(O)Oc1cc2ccc([N+](=O)[O-])cc2o1 | CC(=O)Oc1cc2ccc([N+](=O)[O-])cc2o1 | -1.134 | -1.148 |